# C56 fullerenes with a closed shell (from a machine-learned potential, ±0.17 eV), calculated

| cage | pairs of pentagons that share an edge | roundness (shortest over longest axis) | energy above the lowest C56 cage with a closed shell (eV) |
| --- | --- | --- | --- |
| C56 no. 528 | 8 | 0.76 | 3.77 |
| C56 no. 630 | 7 | 0.70 | 3.87 |
| C56 no. 109 | 10 | 0.68 | 5.71 |
| C56 no. 309 | 9 | 0.64 | 5.63 |
| C56 no. 508 | 9 | 0.80 | 5.08 |
| C56 no. 662 | 6 | 0.77 | 2.03 |
| C56 no. 500 | 8 | 0.72 | 4.45 |
| C56 no. 330 | 10 | 0.66 | 5.97 |
| C56 no. 352 | 8 | 0.70 | 4.21 |
| C56 no. 559 | 6 | 0.86 | 1.83 |
| C56 no. 78 | 9 | 0.67 | 5.04 |
| C56 no. 268 | 8 | 0.66 | 3.89 |
| C56 no. 627 | 9 | 0.68 | 5.78 |
| C56 no. 264 | 8 | 0.67 | 4.37 |
| C56 no. 45 | 12 | 0.55 | 8.03 |
| C56 no. 730 | 9 | 0.68 | 6.97 |
| C56 no. 488 | 7 | 0.75 | 3.59 |
| C56 no. 790 | 7 | 0.79 | 3.19 |
| C56 no. 547 | 8 | 0.78 | 3.95 |
| C56 no. 681 | 8 | 0.66 | 5.42 |


# Isomers of C54 with a closed shell (from a machine-learned potential, ±4 kcal/mol)

cage,pairs of pentagons that share an edge,roundness (shortest over longest axis),energy above the lowest C54 cage with a closed shell (kcal/mol)
C54 no. 542,6,0.81,35.3
C54 no. 345,6,0.82,36.6
C54 no. 415,6,0.75,38.3
C54 no. 370,7,0.79,50.2
C54 no. 523,7,0.82,57.6
C54 no. 567,7,0.84,57.8
C54 no. 545,7,0.77,67.7
C54 no. 379,8,0.80,70.4
C54 no. 492,7,0.76,70.5
C54 no. 465,8,0.78,75.1
C54 no. 476,8,0.77,76.8
C54 no. 322,8,0.76,80.0
C54 no. 381,8,0.75,80.2
C54 no. 489,8,0.74,91.2
C54 no. 252,9,0.74,92.0
C54 no. 236,9,0.76,93.8
C54 no. 451,8,0.71,95.7
C54 no. 376,9,0.88,96.9
C54 no. 479,8,0.70,103.5
C54 no. 377,9,0.80,105.0
C54 no. 197,9,0.67,115.8
C54 no. 207,9,0.67,117.1
C54 no. 318,10,0.67,118.5
C54 no. 391,9,0.70,118.8
C54 no. 173,10,0.69,125.8
C54 no. 128,10,0.62,132.1
C54 no. 83,10,0.63,138.9
C54 no. 45,12,0.65,152.7
C54 no. 145,12,0.57,161.4
C54 no. 3,14,0.54,212.4


# Isomers of C58 with a closed shell (from a machine-learned potential, ±17 kJ/mol)

cage          pairs of pentagons that share an edge  roundness (shortest over longest axis)  energy above the lowest C58 cage with a closed shell (kJ/mol)
C58 no. 1203  5                                      0.95                                    88
C58 no. 900   5                                      0.74                                    130
C58 no. 1133  6                                      0.76                                    188
C58 no. 388   7                                      0.73                                    263
C58 no. 907   7                                      0.80                                    275
C58 no. 780   7                                      0.68                                    288
C58 no. 607   7                                      0.79                                    289
C58 no. 1124  7                                      0.81                                    292
C58 no. 661   7                                      0.78                                    301
C58 no. 1037  7                                      0.73                                    306
C58 no. 743   8                                      0.78                                    350
C58 no. 391   8                                      0.71                                    356
C58 no. 960   8                                      0.68                                    399
C58 no. 663   8                                      0.73                                    411
C58 no. 638   8                                      0.71                                    411
C58 no. 759   9                                      0.90                                    415
C58 no. 177   10                                     0.71                                    487
C58 no. 214   10                                     0.58                                    636
C58 no. 27    12                                     0.58                                    668
C58 no. 37    12                                     0.54                                    709


# Isomers of C60 with a closed shell (machine-learned potential, ±17 kJ/mol)

{"cage": "C60 no. 1786", "pairs of pentagons that share an edge": "4", "roundness (shortest over longest axis)": "0.86", "energy above the lowest C60 cage with a closed shell (kJ/mol)": "362"}
{"cage": "C60 no. 1799", "pairs of pentagons that share an edge": "4", "roundness (shortest over longest axis)": "0.86", "energy above the lowest C60 cage with a closed shell (kJ/mol)": "374"}
{"cage": "C60 no. 1664", "pairs of pentagons that share an edge": "5", "roundness (shortest over longest axis)": "0.81", "energy above the lowest C60 cage with a closed shell (kJ/mol)": "468"}
{"cage": "C60 no. 1642", "pairs of pentagons that share an edge": "5", "roundness (shortest over longest axis)": "0.74", "energy above the lowest C60 cage with a closed shell (kJ/mol)": "523"}
{"cage": "C60 no. 1113", "pairs of pentagons that share an edge": "6", "roundness (shortest over longest axis)": "0.71", "energy above the lowest C60 cage with a closed shell (kJ/mol)": "537"}
{"cage": "C60 no. 921", "pairs of pentagons that share an edge": "6", "roundness (shortest over longest axis)": "0.73", "energy above the lowest C60 cage with a closed shell (kJ/mol)": "549"}
{"cage": "C60 no. 1719", "pairs of pentagons that share an edge": "6", "roundness (shortest over longest axis)": "0.81", "energy above the lowest C60 cage with a closed shell (kJ/mol)": "562"}
{"cage": "C60 no. 1644", "pairs of pentagons that share an edge": "6", "roundness (shortest over longest axis)": "0.84", "energy above the lowest C60 cage with a closed shell (kJ/mol)": "590"}
{"cage": "C60 no. 726", "pairs of pentagons that share an edge": "7", "roundness (shortest over longest axis)": "0.73", "energy above the lowest C60 cage with a closed shell (kJ/mol)": "605"}
{"cage": "C60 no. 356", "pairs of pentagons that share an edge": "7", "roundness (shortest over longest axis)": "0.68", "energy above the lowest C60 cage with a closed shell (kJ/mol)": "640"}
{"cage": "C60 no. 1018", "pairs of pentagons that share an edge": "7", "roundness (shortest over longest axis)": "0.80", "energy above the lowest C60 cage with a closed shell (kJ/mol)": "647"}
{"cage": "C60 no. 871", "pairs of pentagons that share an edge": "7", "roundness (shortest over longest axis)": "0.79", "energy above the lowest C60 cage with a closed shell (kJ/mol)": "647"}
{"cage": "C60 no. 1175", "pairs of pentagons that share an edge": "7", "roundness (shortest over longest axis)": "0.75", "energy above the lowest C60 cage with a closed shell (kJ/mol)": "664"}
{"cage": "C60 no. 864", "pairs of pentagons that share an edge": "7", "roundness (shortest over longest axis)": "0.76", "energy above the lowest C60 cage with a closed shell (kJ/mol)": "668"}
{"cage": "C60 no. 1383", "pairs of pentagons that share an edge": "8", "roundness (shortest over longest axis)": "0.64", "energy above the lowest C60 cage with a closed shell (kJ/mol)": "733"}
{"cage": "C60 no. 1066", "pairs of pentagons that share an edge": "9", "roundness (shortest over longest axis)": "0.86", "energy above the lowest C60 cage with a closed shell (kJ/mol)": "749"}
{"cage": "C60 no. 224", "pairs of pentagons that share an edge": "9", "roundness (shortest over longest axis)": "0.69", "energy above the lowest C60 cage with a closed shell (kJ/mol)": "786"}
{"cage": "C60 no. 1092", "pairs of pentagons that share an edge": "9", "roundness (shortest over longest axis)": "0.73", "energy above the lowest C60 cage with a closed shell (kJ/mol)": "851"}
{"cage": "C60 no. 445", "pairs of pentagons that share an edge": "10", "roundness (shortest over longest axis)": "0.61", "energy above the lowest C60 cage with a closed shell (kJ/mol)": "959"}
{"cage": "C60 no. 674", "pairs of pentagons that share an edge": "9", "roundness (shortest over longest axis)": "0.63", "energy above the lowest C60 cage with a closed shell (kJ/mol)": "1013"}